Geometry, calculated (gas phase, Å, at the energy minimum)

18
C8H8OS
C 1.415 1.611 0.843
C 1.840 1.280 -1.496
C 0.438 0.616 0.820
H -2.888 -3.018 1.046
C 2.118 1.947 -0.304
H -3.034 -2.183 -0.582
H 2.871 2.721 -0.275
H 0.643 -0.239 -2.450
H 1.617 2.125 1.772
H 2.379 1.534 -2.397
C -1.385 -1.470 0.634
C 0.874 0.289 -1.536
H -0.111 0.380 1.718
H -0.709 -1.819 1.406
S -2.819 -0.542 1.260
C -2.665 -2.158 0.433
O -0.762 -1.033 -0.516
C 0.177 -0.041 -0.376

Structure: c1ccc(O[C@@H]2CS2)cc1

14
C6H6OS
C -0.909 1.020 -0.491
O 0.560 -0.899 -0.449
S -0.453 1.738 -2.115
C 1.506 -0.839 1.573
C 1.438 -1.505 0.395
H -1.415 1.724 0.155
H -1.444 -0.515 -1.961
H 0.392 1.026 2.184
C 0.605 0.267 1.452
H -2.708 0.795 -1.741
H 1.922 -2.384 0.015
C -1.676 0.491 -1.642
C 0.063 0.181 0.209
H 2.118 -1.100 2.418

Structure: c1coc([C@@H]2CS2)c1

18
C6H10S2
C 1.541 0.080 1.063
C -1.592 1.404 -0.850
H -2.412 0.901 -0.336
H -1.524 2.415 -0.442
C 0.422 0.196 -1.656
H 1.819 0.359 2.076
H -0.135 1.393 1.354
H -0.315 -2.228 -0.248
S -0.940 -0.809 1.586
H -1.835 1.476 -1.907
H -0.197 -3.051 1.331
H 1.345 -0.345 -1.503
H 0.091 0.341 -2.675
H 2.206 0.576 0.357
C -0.304 0.665 -0.639
S 1.753 -1.723 0.896
C -0.013 -2.126 0.792
C 0.090 0.477 0.803

Structure: C=C(C)[C@@H]1CSCS1

18
C6H10S2
H 1.163 -0.651 -0.001
H 0.440 -2.053 -1.819
S 0.503 1.724 1.692
H -1.007 -3.182 -1.591
C -0.363 -2.413 -1.190
H -1.357 0.341 -1.124
H 0.686 -1.173 1.613
C 1.461 2.164 0.227
C 0.304 -0.849 0.644
H -1.707 1.845 -0.239
H 1.702 3.222 0.297
S 0.471 1.850 -1.271
C -0.477 0.452 0.854
C -0.953 1.090 -0.443
C -0.544 -1.922 0.036
H 2.378 1.583 0.169
H -1.362 -2.298 0.642
H -1.336 0.269 1.505

Structure: C=CC[C@@H]1CSCS1